**Bond dissociation enthalpy by substituent (calculated, isolated molecules, 298.15 K, ±0.5 kcal/mol)**

{"substituent": "formyl", "molecule": "N=C(CC=O)C(F)F", "product": "N=[C]C(F)F + [CH2]C=O", "bond_dissociation_enthalpy_kcal_per_mol": 84.1}
{"substituent": "mercapto", "molecule": "N=C(CS)C(F)F", "product": "N=[C]C(F)F + [CH2]S", "bond_dissociation_enthalpy_kcal_per_mol": 86.1}
{"substituent": "dimethylphosphino", "molecule": "CP(C)CC(=N)C(F)F", "product": "[CH2]P(C)C + N=[C]C(F)F", "bond_dissociation_enthalpy_kcal_per_mol": 87.7}
{"substituent": "bromo", "molecule": "N=C(CBr)C(F)F", "product": "N=[C]C(F)F + [CH2]Br", "bond_dissociation_enthalpy_kcal_per_mol": 90.5}
{"substituent": "difluoromethyl", "molecule": "N=C(CC(F)F)C(F)F", "product": "N=[C]C(F)F + [CH2]C(F)F", "bond_dissociation_enthalpy_kcal_per_mol": 92.5}

{"substituent": "4-methylphenyl", "molecule": "C=CS(=O)(=O)CCc1ccc(C)cc1", "product": "C=CS(=O)(=O)C[CH]c1ccc(C)cc1 + [H]", "bond_dissociation_enthalpy_kcal_per_mol": 87.9}
{"substituent": "4-fluorophenyl", "molecule": "C=CS(=O)(=O)CCc1ccc(F)cc1", "product": "C=CS(=O)(=O)C[CH]c1ccc(F)cc1 + [H]", "bond_dissociation_enthalpy_kcal_per_mol": 87.9}
{"substituent": "acetamido", "molecule": "C=CS(=O)(=O)CCNC(C)=O", "product": "C=CS(=O)(=O)C[CH]NC(C)=O + [H]", "bond_dissociation_enthalpy_kcal_per_mol": 91.1}
{"substituent": "2-hydroxyethyl", "molecule": "C=CS(=O)(=O)CCCCO", "product": "C=CS(=O)(=O)C[CH]CCO + [H]", "bond_dissociation_enthalpy_kcal_per_mol": 96.5}
{"substituent": "oxiranyl", "molecule": "C=CS(=O)(=O)CCC1CO1", "product": "C=CS(=O)(=O)C[CH]C1CO1 + [H]", "bond_dissociation_enthalpy_kcal_per_mol": 96.7}

{"substituent": "acetyl", "molecule": "CC(=O)CNC(=O)OCF", "product": "CC(=O)CNC([O])=O + [CH2]F", "bond_dissociation_enthalpy_kcal_per_mol": 95.1}
{"substituent": "benzyl", "molecule": "O=C(NCCc1ccccc1)OCF", "product": "[O]C(=O)NCCc1ccccc1 + [CH2]F", "bond_dissociation_enthalpy_kcal_per_mol": 95.1}
{"substituent": "amino", "molecule": "NCNC(=O)OCF", "product": "NCNC([O])=O + [CH2]F", "bond_dissociation_enthalpy_kcal_per_mol": 95.2}
{"substituent": "trifluoromethyl", "molecule": "O=C(NCC(F)(F)F)OCF", "product": "[O]C(=O)NCC(F)(F)F + [CH2]F", "bond_dissociation_enthalpy_kcal_per_mol": 95.9}
{"substituent": "nitro", "molecule": "O=C(NC[N+](=O)[O-])OCF", "product": "[O]C(=O)NC[N+](=O)[O-] + [CH2]F", "bond_dissociation_enthalpy_kcal_per_mol": 96.8}